Computed positions (Å) and forces (eV/Å, ±0.009), a distorted molecule. Atoms in the order of the SMILES, hydrogens last

NCc1cc(CF)n[nH]1

Energy above the relaxed shape: 0.99 eV

17
positions, forces
N 0.09 -1.47 -2.52 2.10 0.31 -0.38
C -0.63 -0.44 -1.87 -6.73 -3.63 0.47
C -0.30 -0.22 -0.49 1.49 0.62 0.93
C -0.43 0.88 0.33 -0.04 0.09 0.13
C 0.28 0.54 1.50 -0.07 -0.06 0.03
C 0.49 1.35 2.73 0.01 -0.04 0.01
F 1.26 2.48 2.44 0.01 0.01 -0.01
N 0.82 -0.67 1.41 -0.10 -0.02 0.11
N 0.44 -1.11 0.20 0.04 0.04 0.03
H 0.94 -1.00 -2.79 0.59 -0.68 -0.42
H -0.33 -1.84 -3.36 -0.26 0.26 0.13
H -0.99 0.39 -2.40 0.40 1.50 -0.83
H -1.79 -1.04 -1.76 2.50 1.59 -0.18
H -0.96 1.80 0.12 0.06 0.00 -0.02
H 1.02 0.76 3.47 0.00 0.01 -0.01
H -0.45 1.71 3.14 -0.02 0.01 0.01
H 0.75 -2.00 -0.15 0.04 -0.01 -0.01